## Conformers, computed (gas phase, atoms numbered as in the SMILES, hydrogens last, from a machine-learned potential, ±0.4 kJ/mol)

### COc1cncs1

conformer	shape	ΔE (kJ/mol)
1	C1-O2-C3-C4 0°	0.00
2	C1-O2-C3-C4 180°	4.53

### CC(=O)OC/C(O)=C\CN

conformer	shape	ΔE (kJ/mol)
1	C1-C2-O4-C5 175°; C2-O4-C5-C6 82°; O4-C5-C6-O7 -78°; C5-C6-O7-H16 12°; C6-C8-C9-N10 113°; hydrogen bond O7-H···O3 1.88 Å	0.00
2	C1-C2-O4-C5 176°; C2-O4-C5-C6 82°; O4-C5-C6-O7 -76°; C5-C6-O7-H16 9°; C6-C8-C9-N10 -111°; hydrogen bond O7-H···O3 1.88 Å	0.18
3	C1-C2-O4-C5 177°; C2-O4-C5-C6 -82°; O4-C5-C6-O7 -66°; C5-C6-O7-H16 176°; C6-C8-C9-N10 -113°	2.08
4	C1-C2-O4-C5 174°; C2-O4-C5-C6 83°; O4-C5-C6-O7 -70°; C5-C6-O7-H16 4°; C6-C8-C9-N10 -59°; hydrogen bond O7-H···O3 1.86 Å	2.28
5	C1-C2-O4-C5 178°; C2-O4-C5-C6 -79°; O4-C5-C6-O7 -63°; C5-C6-O7-H16 177°; C6-C8-C9-N10 -107°; hydrogen bond N10-H···O3 2.28 Å	4.17

### Nc1ccc(N2C[C@H]2Oc2ccccc2)cc1

conformer	shape	ΔE (kJ/mol)
1	H18-N1-C2-C3 -28°; C4-C5-N6-C7 -56°; C7-C8-O9-C10 154°; C8-O9-C10-C11 -58°	0.00
2	H18-N1-C2-C3 -156°; C4-C5-N6-C7 132°; C7-C8-O9-C10 153°; C8-O9-C10-C11 -71°	0.53
3	H18-N1-C2-C3 -28°; C4-C5-N6-C7 -52°; C7-C8-O9-C10 147°; C8-O9-C10-C11 93°	1.03
4	H18-N1-C2-C3 28°; C4-C5-N6-C7 132°; C7-C8-O9-C10 -89°; C8-O9-C10-C11 -174°	1.10
5	H18-N1-C2-C3 29°; C4-C5-N6-C7 -146°; C7-C8-O9-C10 166°; C8-O9-C10-C11 -3°	5.97